# Conformers, computed (gas phase, atoms numbered as in the SMILES, hydrogens last, machine-learned potential, ±0.4 kJ/mol)

## CC(=O)OC(Cl)Cl

conformer: shape, relative energy (kJ/mol)
1: C1-C2-O4-C5 178°; C2-O4-C5-Cl6 149°, 0.0
2: C1-C2-O4-C5 180°; C2-O4-C5-Cl6 64°, 10.7
3: C1-C2-O4-C5 7°; C2-O4-C5-Cl6 -157°, 29.8

11
CC(=O)OC(Cl)Cl conformer 1, 0.0 kJ/mol
C 1.1231 -0.7350 -1.3045
C 0.0114 -0.5974 -0.3171
O -0.8639 -1.3833 -0.0987
O 0.1231 0.6013 0.3462
C -0.8857 0.8668 1.2690
Cl -0.1855 1.8332 2.5570
Cl -2.2158 1.7305 0.4852
H 1.0734 0.0843 -2.0184
H 1.0336 -1.6867 -1.8148
H 2.0785 -0.6680 -0.7890
H -1.2924 -0.0456 1.6852

11
CC(=O)OC(Cl)Cl conformer 2, 10.7 kJ/mol
C -0.9447 -0.6824 -1.4644
C -0.6085 0.0772 -0.2212
O -1.3231 0.8030 0.3981
O 0.7008 -0.1852 0.1309
C 1.2366 0.4200 1.2580
Cl 0.4249 -0.0745 2.7504
Cl 1.3067 2.1826 1.1197
H -1.9705 -0.4723 -1.7430
H -0.8112 -1.7475 -1.2881
H -0.2676 -0.3901 -2.2640
H 2.2565 0.0692 1.3236

11
CC(=O)OC(Cl)Cl conformer 3, 29.8 kJ/mol
C 1.1451 0.6311 0.4748
C -0.1334 1.1829 -0.0858
O -0.4021 2.3404 -0.1613
O -1.0654 0.2855 -0.5801
C -0.8763 -1.0745 -0.4299
Cl -1.8026 -1.8793 -1.6853
Cl -1.4121 -1.6204 1.1782
H 1.7196 1.4650 0.8601
H 1.7192 0.1342 -0.3068
H 0.9506 -0.0850 1.2706
H 0.1572 -1.3800 -0.5345

## CN(C)C(Cl)Cl

1: C1-N2-C4-Cl5 -70°, 0.0
2: C1-N2-C4-Cl5 180°, 24.9

13
CN(C)C(Cl)Cl conformer 1, 0.0 kJ/mol
C -1.1397 0.8487 0.1482
N 0.1453 0.3159 -0.2795
C 1.1076 0.2677 0.8102
C 0.0089 -0.8580 -1.0244
Cl -0.5346 -2.3176 -0.0428
Cl 1.5072 -1.3005 -1.8568
H -1.8095 0.9248 -0.7063
H -0.9824 1.8447 0.5553
H -1.6096 0.2211 0.9132
H 2.0560 -0.1164 0.4472
H 0.7567 -0.3649 1.6321
H 1.2568 1.2796 1.1787
H -0.7627 -0.7452 -1.7751

13
CN(C)C(Cl)Cl conformer 2, 24.9 kJ/mol
C -0.1250 0.5210 -1.2975
N -0.4245 -0.2039 -0.0632
C 0.5348 -1.2955 0.0999
C -0.3967 0.6761 1.0646
Cl -0.7687 -0.1925 2.5703
Cl -1.5731 1.9964 0.8781
H -0.8926 1.2595 -1.4978
H -0.1086 -0.1968 -2.1131
H 0.8522 1.0231 -1.2559
H 0.2678 -1.9084 0.9531
H 1.5626 -0.9281 0.2308
H 0.4999 -1.9093 -0.7962
H 0.5718 1.1582 1.2268

## ClC(Cl)C1CC1

1: Cl1-C2-C4-C5 153°, 0.0
2: Cl1-C2-C4-C5 83°, 2.2

12
ClC(Cl)C1CC1 conformer 1, 0.0 kJ/mol
Cl -0.7667 -1.0922 -2.3916
C -1.0355 -0.1672 -0.8956
Cl -2.6863 -0.4576 -0.2987
C -0.0232 -0.5156 0.1380
C 0.3098 0.5229 1.1676
C 1.2990 0.1907 0.0858
H -0.9861 0.8821 -1.1686
H -0.0350 -1.5513 0.4444
H 0.5106 0.1825 2.1709
H -0.2071 1.4690 1.1027
H 2.1768 -0.3778 0.3479
H 1.4438 0.9145 -0.7026

12
ClC(Cl)C1CC1 conformer 2, 2.2 kJ/mol
Cl -0.4288 -2.6974 0.3898
C 0.0285 -1.2989 -0.6181
Cl 1.7950 -1.2454 -0.7880
C -0.5492 -0.0438 -0.0387
C 0.1328 0.6944 1.0694
C 0.0588 1.3034 -0.3036
H -0.3611 -1.5055 -1.6082
H -1.6288 -0.0910 0.0017
H -0.4910 1.1018 1.8488
H 1.0938 0.3222 1.3897
H -0.6219 2.1244 -0.4659
H 0.9718 1.3358 -0.8769

## ClC(Cl)C1CCC1

1: Cl1-C2-C4-C5 -170°, 0.0
2: Cl1-C2-C4-C5 -175°, 2.8
3: Cl1-C2-C4-C5 51°, 6.2

15
ClC(Cl)C1CCC1 conformer 1, 0.0 kJ/mol
Cl -2.0919 0.7808 -2.0796
C -1.6041 -0.2590 -0.7229
Cl -2.9817 -0.5509 0.3616
C -0.4600 0.3550 0.0285
C 0.2408 -0.5139 1.0956
C 1.5838 0.0826 0.6179
C 0.8922 0.4703 -0.7079
H -1.3390 -1.2205 -1.1513
H -0.7718 1.3144 0.4407
H 0.1642 -1.5721 0.8436
H -0.0541 -0.3721 2.1313
H 1.8509 0.9648 1.1966
H 2.4417 -0.5819 0.5646
H 1.1367 1.4236 -1.1670
H 0.9925 -0.3211 -1.4517

15
ClC(Cl)C1CCC1 conformer 2, 2.8 kJ/mol
Cl -1.1269 2.7679 0.7181
C -1.0329 1.4316 -0.4543
Cl -0.0260 1.9215 -1.8352
C -0.5187 0.1902 0.2297
C -0.2393 -1.0811 -0.6024
C 0.9584 -1.3570 0.3347
C 0.9329 0.1339 0.7430
H -2.0347 1.2952 -0.8476
H -1.2156 -0.0321 1.0396
H 0.0962 -0.8234 -1.6049
H -1.0304 -1.8246 -0.6619
H 0.6738 -2.0015 1.1643
H 1.8697 -1.7386 -0.1176
H 1.5884 0.7292 0.1096
H 1.1050 0.3888 1.7849

15
ClC(Cl)C1CCC1 conformer 3, 6.2 kJ/mol
Cl 1.6991 0.3113 -1.7081
C 1.6469 -0.4908 -0.1189
Cl 2.8826 0.2232 0.9438
C 0.2900 -0.4071 0.5346
C -0.8977 -0.8531 -0.3571
C -1.3761 0.6161 -0.4342
C -0.3309 1.0056 0.6386
H 1.9458 -1.5187 -0.2943
H 0.3777 -0.9405 1.4805
H -1.5856 -1.5030 0.1782
H -0.6318 -1.3227 -1.3015
H -1.1762 1.0729 -1.3994
H -2.4160 0.7880 -0.1690
H -0.7641 1.1916 1.6180
H 0.3363 1.8271 0.3886